# Computed tautomeric equilibria (gas phase, 298.15 K, ±1.4 kJ/mol)

| tautomer A | tautomer B | ΔH (A to B) (kJ/mol) | ΔG (A to B) (kJ/mol) | B at equilibrium (%) |
| --- | --- | --- | --- | --- |
| N#CCNC(O)=NCN | N#CCNC(=O)NCN | -52 | -54 | >99 |
| N#CCN=C(O)NCN | N#CCNC(=O)NCN | -60 | -62 | >99 |
| CCCC=CC(=N)O | CCCC=CC(N)=O | -45 | -49 | >99 |
| N=C(O)CO[SiH3] | NC(=O)CO[SiH3] | -51 | -53 | >99 |
| NC(O)=CO[SiH3] | NC(=O)CO[SiH3] | -101 | -103 | >99 |
| N=C(O)CCBr | NC(=O)CCBr | -50 | -51 | >99 |
| NC(O)=CCBr | NC(=O)CCBr | -83 | -84 | >99 |
| CC(O)=NC=[N+](C)[O-] | CC(=O)NC=[N+](C)[O-] | -25 | -31 | >99 |
| C=C(O)NC=[N+](C)[O-] | CC(=O)NC=[N+](C)[O-] | -100 | -101 | >99 |
| C=C(O)PC | CPC(C)=O | -51 | -55 | >99 |